Tautomers (calculated, gas phase, 298.15 K, ±0.011 to 0.03 eV)

{"tautomer_a": "NCC(=O)Cl", "tautomer_b": "N=CC(O)Cl", "delta_h_a_to_b_ev": 0.547, "delta_g_a_to_b_ev": 0.578}
{"tautomer_a": "COC(=O)c1cc2cccc(C(F)(F)F)c2[nH]1", "tautomer_b": "COC(O)=C1C=c2cccc(C(F)(F)F)c2=N1", "delta_h_a_to_b_ev": 1.378, "delta_g_a_to_b_ev": 1.391}
{"tautomer_a": "COC(=O)c1cc2cccc(C(F)(F)F)c2[nH]1", "tautomer_b": "COC(=O)C1C=c2cccc(C(F)(F)F)c2=N1", "delta_h_a_to_b_ev": 1.615, "delta_g_a_to_b_ev": 1.604}
{"tautomer_a": "Nc1cc(SCOC(F)(F)F)nnn1", "tautomer_b": "N=c1cc(SCOC(F)(F)F)nn[nH]1", "delta_h_a_to_b_ev": 0.423, "delta_g_a_to_b_ev": 0.430}
{"tautomer_a": "Nc1cc(SCOC(F)(F)F)nnn1", "tautomer_b": "N=c1cc(SCOC(F)(F)F)[nH]nn1", "delta_h_a_to_b_ev": 0.638, "delta_g_a_to_b_ev": 0.618}
{"tautomer_a": "N=C(Cc1ccccc1)c1ccc(F)cc1", "tautomer_b": "NC(=Cc1ccccc1)c1ccc(F)cc1", "delta_h_a_to_b_ev": 0.015, "delta_g_a_to_b_ev": 0.023}
{"tautomer_a": "C#CCC(=O)c1cccc(F)c1", "tautomer_b": "C#CC=C(O)c1cccc(F)c1", "delta_h_a_to_b_ev": 0.101, "delta_g_a_to_b_ev": 0.108}
{"tautomer_a": "O=Cc1cccc(NC(=O)CCO)c1", "tautomer_b": "O=Cc1cccc(N=C(O)CCO)c1", "delta_h_a_to_b_ev": 0.477, "delta_g_a_to_b_ev": 0.482}
{"tautomer_a": "O=Cc1cccc(NC(=O)CCO)c1", "tautomer_b": "O=Cc1cccc(NC(O)=CCO)c1", "delta_h_a_to_b_ev": 0.969, "delta_g_a_to_b_ev": 0.973}